Isomers, calculated (gas phase, 298.15 K):

C14H17N5O (±4 kJ/mol):

{"isomer": "CC(=O)N[C@@H]1CC[C@H](/C=N/c2ccnc3[nH]cnc23)C1", "delta_h_relative_to_the_lowest_isomer_listed_kj_per_mol": 0.0}
{"isomer": "CNc1cnc(C(=O)Nc2ccccc2N(C)C)nc1", "delta_h_relative_to_the_lowest_isomer_listed_kj_per_mol": 89.8}

C13H17NO2 (±3 kJ/mol):

{"isomer": "CC(C)(C)c1cccc(NC(=O)CC=O)c1", "delta_h_relative_to_the_lowest_isomer_listed_kj_per_mol": 0.0}
{"isomer": "C=CCN(C)C(=O)Cc1ccc(OC)cc1", "delta_h_relative_to_the_lowest_isomer_listed_kj_per_mol": 127.4}
{"isomer": "O=C(CC1CCC1)C[C@@H](O)c1ccncc1", "delta_h_relative_to_the_lowest_isomer_listed_kj_per_mol": 134.9}

C4H6ClF (±1.2 kJ/mol):

{"isomer": "C=C(C)[C@@H](F)Cl", "delta_h_relative_to_the_lowest_isomer_listed_kj_per_mol": 0.0}
{"isomer": "C=CC[C@@H](F)Cl", "delta_h_relative_to_the_lowest_isomer_listed_kj_per_mol": 8.4}
{"isomer": "C=C[C@@H](F)CCl", "delta_h_relative_to_the_lowest_isomer_listed_kj_per_mol": 15.5}
{"isomer": "FC/C=C/CCl", "delta_h_relative_to_the_lowest_isomer_listed_kj_per_mol": 21.8}

C12H13NO2S (±1.1 kJ/mol):

{"isomer": "O[C@H](Cc1cccs1)[C@@H](O)c1ccncc1", "delta_h_relative_to_the_lowest_isomer_listed_kj_per_mol": 0.0}
{"isomer": "O[C@@H](Cc1cccs1)[C@@H](O)c1ccncc1", "delta_h_relative_to_the_lowest_isomer_listed_kj_per_mol": 0.2}

C6H5NO3 (±1.9 kJ/mol):

{"isomer": "N#C[C@@H](C=O)/C=C/C(=O)O", "delta_h_relative_to_the_lowest_isomer_listed_kj_per_mol": 0.0}
{"isomer": "N#CCOC(=O)/C=C/C=O", "delta_h_relative_to_the_lowest_isomer_listed_kj_per_mol": 43.1}
{"isomer": "C#C[C@@H](C=O)/C=C/[N+](=O)[O-]", "delta_h_relative_to_the_lowest_isomer_listed_kj_per_mol": 458.6}

C13H22N4OS (±1.2 kJ/mol):

{"isomer": "COC[C@@](N)(/N=C/C1CCCC1)c1ccc(NN)s1", "delta_h_relative_to_the_lowest_isomer_listed_kj_per_mol": 0.0}
{"isomer": "COC[C@@](N)(/N=C\\C1CCCC1)c1ccc(NN)s1", "delta_h_relative_to_the_lowest_isomer_listed_kj_per_mol": 13.2}

C7H11BrO3S (±0.9 kJ/mol):

{"isomer": "CS(=O)(=O)[C@@H]1C[C@@H](Br)CCC1=O", "delta_h_relative_to_the_lowest_isomer_listed_kj_per_mol": 0.0}
{"isomer": "CS(=O)(=O)[C@@H]1C[C@H](Br)CCC1=O", "delta_h_relative_to_the_lowest_isomer_listed_kj_per_mol": 12.0}

C12H14N4O4S2 (±1.3 kJ/mol):

{"isomer": "COC(=O)[C@@H]1CCN[C@@](C#Cc2nncs2)(C[N+](=O)[O-])SC1", "delta_h_relative_to_the_lowest_isomer_listed_kj_per_mol": 0.0}
{"isomer": "COC(=O)[C@@H]1CCN[C@](C#Cc2nncs2)(C[N+](=O)[O-])SC1", "delta_h_relative_to_the_lowest_isomer_listed_kj_per_mol": 4.4}